# Reaction enthalpies from bond strengths, computed (isolated molecules, 298.15 K, bond dissociation enthalpies in kJ/mol, ±2 kJ/mol)

CC(C)CNS(=O)(=O)CC#N + [H][H] -> CC(C)CNS(C)(=O)=O + C#N: ΔH -33.2 kJ/mol
  broken: C-C in CC(C)CNS(=O)(=O)CC#N 493.7, H-H in [H][H] 435.4
  formed: C-H in CC(C)CNS(C)(=O)=O 434.0, C-H in C#N 528.3

CC(C)CNS(=O)(=O)CC(=O)O + F -> CF + CCCNS(=O)(=O)CC(=O)O: ΔH 66.5 kJ/mol
  broken: C-C in CC(C)CNS(=O)(=O)CC(=O)O 374.0, F-H in F 570.3
  formed: C-F in CF 461.5, C-H in CCCNS(=O)(=O)CC(=O)O 416.3